Geometry, calculated (isolated molecules, Å, at the energy minimum)

33
C13H13N3O3S
H 0.1174 -2.1181 1.5954
C 0.0015 2.2538 1.1133
H -1.8753 3.2624 1.0110
C 2.1816 1.0312 1.3696
N -2.0763 -3.4729 -2.1188
C -2.4350 -2.4390 -2.8857
O 2.0553 -1.0564 -0.9019
C -0.5829 -1.0983 -2.1933
H 2.7068 0.8213 0.4389
C -0.0691 -0.1358 1.0476
C -0.9732 -3.3308 -1.3832
H 2.3534 3.2594 0.0938
O 0.6376 3.4500 1.2178
C 0.6887 1.0344 1.1473
O 1.6294 -3.3446 0.0020
H -3.3348 -2.5772 -3.4707
H 2.4100 2.4129 2.8690
H 0.0122 -0.1968 -2.2123
N 2.6450 2.3143 1.8898
C -1.3891 2.2976 1.0172
S 1.1897 -2.0310 -0.3281
H -0.6734 -4.1743 -0.7751
H -2.0081 -1.0320 0.8632
H -3.1901 1.1536 0.8658
H -2.0683 -0.4505 -3.6100
C -0.2088 -2.1670 -1.3875
C -2.1128 1.1198 0.9407
H 2.4142 4.3439 1.5116
N 0.6107 -1.3986 1.0825
H 2.4500 0.2372 2.0640
C -1.7270 -1.2441 -2.9623
C 2.0764 3.3813 1.1428
C -1.4553 -0.1058 0.9454
SMILES: O=S(=O)(Nc1cccc2c1CNCO2)c1cccnc1

44
C16H22N2O3S
O 2.9315 0.2362 1.0230
H 4.0999 0.6971 -0.9920
H 2.2297 2.3282 -1.0668
C -2.8270 -0.3067 2.4287
H -0.4074 1.8535 -1.1879
C 1.2204 0.4193 -0.9774
H 2.9577 -0.3676 -3.6105
C 2.1771 1.4148 -1.6608
C -3.4095 0.7208 3.3658
H -3.5749 0.2715 4.3477
H -1.5337 0.0129 -2.8484
H -0.1958 -1.9436 -2.7407
H -0.6206 -2.6780 0.3629
O 0.9438 1.7069 1.2511
S 1.5459 0.4886 0.7931
H 1.0094 -1.7200 -0.8258
H -0.1794 0.9567 -3.4303
H -2.2225 2.2615 4.3961
C -0.6388 -0.9340 1.6067
C -0.2419 0.7810 -1.2705
C 3.5611 0.8352 -1.9263
H -3.0444 -3.0759 0.5081
H -4.4821 -1.5306 1.8329
O 2.6788 -1.4172 -1.8441
H 4.1314 1.5212 -2.5547
C 0.3985 -1.0327 -2.7768
C -3.4147 -1.3672 1.7708
C -0.4802 0.2259 -2.6805
H 1.3359 -1.5892 1.5265
H -2.4222 2.5154 2.6514
C -2.2829 1.7611 3.4333
C -1.4425 -0.0902 2.3700
H -4.3510 1.1427 3.0217
H 4.3944 -0.9721 -2.7780
C -1.2414 -2.0103 0.9472
C 3.4271 -0.4994 -2.6276
H 1.7182 1.6882 -2.6144
H -0.2639 1.4874 2.8604
N -1.0707 0.9714 3.1793
H -0.9065 0.2879 -0.5615
C 1.3612 -1.0027 -1.5654
H 0.9663 -1.0631 -3.7046
N 0.7745 -0.7504 1.5408
C -2.6085 -2.2349 1.0272
SMILES: O=S(=O)(Nc1cccc2c1NCC2)[C@@]12CCCO[C@@H]1CCC2

30
C13H11N3O2S
H 4.0284 0.0785 1.0279
C -0.8738 0.5917 -2.2911
H 2.8000 -1.5263 2.5580
N 3.2993 -0.5405 0.7238
N 1.7234 -2.0924 0.8162
C -1.1995 0.2731 0.1006
S 0.8372 -2.1676 -1.7701
C 2.8166 -0.6531 -0.5506
C 1.8544 -1.6200 -0.4669
H -1.0954 -2.2478 -0.7106
O 0.7412 -3.5855 -1.7387
C -1.4926 1.6585 0.2249
C -1.5202 0.0078 2.4895
H -2.0911 1.7886 3.5755
H -2.0505 3.2365 1.5814
H -0.6543 0.1699 -3.2600
C -1.2067 -0.5323 1.2679
N -0.6672 -1.6283 -1.3836
C 2.6114 -1.4214 1.5042
H 3.1738 -0.0730 -1.3801
H -1.5156 -0.6205 3.3690
H -0.9255 -1.5744 1.2123
C -1.8389 1.3772 2.6084
C -1.8180 2.1828 1.5003
H -1.0850 2.6089 -3.0158
C -1.1234 1.9708 -2.1447
C -0.9095 -0.2392 -1.1985
C -1.4398 2.4924 -0.9183
O 1.2777 -1.4608 -2.9262
H -1.6565 3.5462 -0.8049
SMILES: O=S(=O)(Nc1cccc2ccccc12)c1c[nH]cn1

29
C13H10N2O2S2
O -3.6879 -0.6955 -1.5483
C 0.5366 0.9723 -0.5344
H 2.0882 2.5656 2.0672
O -3.3687 0.0743 0.8098
H -1.6828 0.7228 -1.9902
H -2.1002 2.3161 1.1387
C -1.0246 -1.8568 0.9950
H 4.1236 0.0269 -1.4593
C -0.8057 1.3181 -0.2073
H 0.3354 -4.3961 -0.7261
C -0.1254 -2.9439 0.8614
C -0.2158 -3.5439 -0.3655
C 3.1217 0.3090 -1.1670
H 0.1229 -0.2600 -2.2790
C 1.5845 1.4444 0.2921
C 0.8929 0.1555 -1.6390
C 2.9058 1.0919 -0.0656
C -0.0230 2.5134 1.7378
N 2.1246 -0.1717 -1.9555
S -1.3914 -2.8122 -1.3645
H 3.7363 1.4385 0.5340
H -0.2584 3.1028 2.6124
C -1.0745 2.0729 0.9070
N -1.8876 0.8661 -1.0112
H -1.1280 -1.2319 1.8686
H 0.5504 -3.2704 1.6358
C 1.2809 2.2178 1.4375
S -2.8549 -0.3491 -0.4466
C -1.7749 -1.6770 -0.1378
SMILES: O=S(=O)(Nc1cccc2ccncc12)c1cccs1

31
C14H11N3O2S
C -0.7286 -0.8069 -1.2188
H -0.0208 -2.4719 -0.3458
O -3.0585 -1.4724 0.6686
S -1.7469 -1.9504 0.9535
H 0.9987 1.9856 3.8423
C -1.7614 -0.0005 -1.6246
C 3.1432 0.0540 -2.1712
C -0.7462 1.5384 2.6801
C 0.2835 -1.0519 2.5276
H 0.6624 -2.0622 2.4671
N 1.5946 -1.2909 -1.1453
O -1.5175 -3.2267 1.5403
H -1.1452 2.5402 2.7461
H -0.0305 2.4106 -3.3217
C -0.9206 -0.7235 1.9091
C 0.8595 0.6982 -2.3433
H 4.1981 0.1811 -2.3640
C 0.4589 1.2239 3.2978
H -2.3881 0.7791 1.4981
H 1.9051 -0.3111 3.7120
N -0.9054 -1.9847 -0.4701
C -1.4449 0.5624 1.9772
H -2.7751 -0.2632 -1.3640
C 2.2085 0.9407 -2.6424
C 0.9719 -0.0690 3.2248
C -0.2226 1.5204 -2.7393
C 0.6107 -0.4615 -1.5773
C -1.4956 1.1679 -2.3782
H -2.3295 1.7855 -2.6801
N 2.8401 -1.0433 -1.4324
H 2.5022 1.8022 -3.2261
SMILES: O=S(=O)(Nc1cccc2ccnnc12)c1ccccc1

27
C11H8N4O2S2
H 2.7708 -2.3522 -2.6877
C -0.1111 -0.6993 0.5331
C 2.2855 -0.2675 0.4683
N -3.2358 0.9998 0.6876
C 1.3272 -1.6589 -1.2738
C 2.5849 -1.7675 -1.7990
N 3.5319 -0.3767 -0.0747
C 3.6550 -1.0971 -1.1647
C -2.6266 0.9725 -0.4597
C -0.2138 0.0242 1.6949
C 0.9343 0.6109 2.2689
O -3.2554 -1.3293 -1.4732
H 0.4820 -2.1482 -1.7325
C 2.1555 0.4799 1.6634
C 1.1442 -0.8808 -0.1071
S -2.1022 -0.5472 -1.2079
N -3.5360 2.2735 1.0770
N -1.2749 -1.3201 -0.0324
H 4.6530 -1.1689 -1.5799
H -1.9217 -1.7016 0.6468
H 3.0489 0.9275 2.0735
H 0.8362 1.1736 3.1859
H -3.2860 4.2094 0.3320
H -1.1815 0.1483 2.1620
S -2.3410 2.5017 -1.1734
O -1.1900 -0.1566 -2.2269
C -3.1335 3.1506 0.1995
SMILES: O=S(=O)(Nc1cccc2ncccc12)c1nncs1